# Heats of reaction, calculated (gas phase, 298.15 K, ±0.6 kcal/mol)

| reaction | type | reaction enthalpy (kcal/mol) |
| --- | --- | --- |
| N=CC(F)F + C → CC=N + FCF | exchange of groups with methane | 2.9 |
| N=CC(F)F + C → C=N + CC(F)F | exchange of groups with methane | 0.8 |
| N=CC(F)F + ClCl → N=CC(F)(F)Cl + Cl | chlorination of a saturated carbon | -29.4 |
| N=CC(F)F + [H][H] → NCC(F)F | hydrogenation of the C=N bond | -29.2 |
| [C-]#[N+]C[Si](C)(C)C + ClCl → [C-]#[N+]C(Cl)[Si](C)(C)C + Cl | chlorination of a saturated carbon | -25.3 |
| [C-]#[N+]C[Si](C)(C)C → C[Si](C)(C)CC#N | rearrangement of the isocyanide to the nitrile | -26.3 |
| [C-]#[N+]C[Si](C)(C)C + ClCl → [C-]#[N+]C[Si](C)(C)CCl + Cl | chlorination of a saturated carbon | -25.1 |
| O=C(O)CPC1CCC1 + C → CCPC1CCC1 + O=CO | exchange of groups with methane | 10.8 |
| O=C(O)CPC1CCC1 + ClCl → O=C(O)CPC1(Cl)CCC1 + Cl | chlorination of a saturated carbon | -31.3 |
| O=C(O)CPC1CCC1 + C → CC(=O)O + CPC1CCC1 | exchange of groups with methane | 2.7 |
| O=C(O)CPC1CCC1 + [H][H] → CCC(C)PCC(=O)O | opening of the four-membered ring with hydrogen | -33.1 |
| O=C(O)CPC1CCC1 → CPC1CCC1 + O=C=O | loss of carbon dioxide | -6.4 |
| O=C(O)CPC1CCC1 + [H][H] → CCCCPCC(=O)O | opening of the four-membered ring with hydrogen | -33.0 |
| O=C(O)CPC1CCC1 + CN → CNC(=O)CPC1CCC1 + O | condensation of the acid with methylamine | -6.7 |
| O=C(O)CPC1CCC1 + ClCl → O=C(O)CPC1CCC1Cl + Cl | chlorination of a saturated carbon | -31.6 |
| CC(C)c1nc[nH]n1 + O[N+](=O)[O-] → CC(C)c1n[nH]c([N+](=O)[O-])n1 + O | nitration of the aromatic ring with nitric acid | -22.9 |
| CC(C)c1nc[nH]n1 + C → CC + CCc1nc[nH]n1 | exchange of groups with methane | 4.2 |
| CC(C)c1nc[nH]n1 + ClCl → CC(C)c1n[nH]c(Cl)n1 + Cl | chlorination of the aromatic ring | -26.7 |
| CC(C)c1nc[nH]n1 + ClCl → CC(CCl)c1nc[nH]n1 + Cl | chlorination of a saturated carbon | -28.6 |
| CC(C)c1nc[nH]n1 + ClCl → CC(C)(Cl)c1nc[nH]n1 + Cl | chlorination of a saturated carbon | -30.4 |
| C=CS(C)(=O)=O + O → CC(O)S(C)(=O)=O | addition of water to the C=C bond | -16.0 |
| C=CS(C)(=O)=O + C=CC=C → CS(=O)(=O)C1CC=CCC1 | Diels-Alder reaction with 1,3-butadiene | -43.4 |
| C=CS(C)(=O)=O + O → CS(=O)(=O)CCO | addition of water to the C=C bond | -13.1 |
| C=CS(C)(=O)=O + Cl → CC(Cl)S(C)(=O)=O | addition of hydrogen chloride to the C=C bond | -16.5 |
| C=CS(C)(=O)=O + Br → CS(=O)(=O)CCBr | addition of hydrogen bromide to the C=C bond | -18.2 |
| C=CS(C)(=O)=O + Cl → CS(=O)(=O)CCCl | addition of hydrogen chloride to the C=C bond | -16.3 |
| C=CS(C)(=O)=O + ClCl → C=CS(=O)(=O)CCl + Cl | chlorination of a saturated carbon | -22.8 |
| C=CS(C)(=O)=O + [H][H] → CCS(C)(=O)=O | hydrogenation of the C=C bond | -33.9 |
| N#CCC1CSCS1 + OO → N#CCC1CS(=O)CS1 + O | oxidation of the sulfur atom with hydrogen peroxide | -51.2 |
| N#CCC1CSCS1 + O → NC(=O)CC1CSCS1 | addition of water to the C≡N bond | -17.9 |
| N#CCC1CSCS1 + C → C#N + CCC1CSCS1 | exchange of groups with methane | 9.9 |
| N#CCC1CSCS1 + ClCl → N#CCC1CSC(Cl)S1 + Cl | chlorination of a saturated carbon | -26.7 |
| N#CCC1CSCS1 + C → CC#N + CC1CSCS1 | exchange of groups with methane | 2.1 |
| N#CCC1CSCS1 + ClCl → N#CC(Cl)C1CSCS1 + Cl | chlorination of a saturated carbon | -22.8 |
| N#CCC1CSCS1 + OO → N#CCC1CSCS1=O + O | oxidation of the sulfur atom with hydrogen peroxide | -50.0 |
| NCc1cnc(O)nc1 + O[N+](=O)[O-] → NCc1cnc(O)nc1[N+](=O)[O-] + O | nitration of the aromatic ring with nitric acid | -26.2 |
| NCc1cnc(O)nc1 + C → CN + Cc1cnc(O)nc1 | exchange of groups with methane | 4.1 |
| NCc1cnc(O)nc1 + ClCl → NC(Cl)c1cnc(O)nc1 + Cl | chlorination of a saturated carbon | -33.6 |
| NCc1cnc(O)nc1 + ClCl → NCc1cnc(O)nc1Cl + Cl | chlorination of the aromatic ring | -31.4 |